## Conformers of CS(=O)(=O)c1cc(/C(=N\O)OC(F)(F)F)cc2[nH]cnc12, computed (isolated molecules, atoms numbered as in the SMILES, hydrogens last, ±0.1 kcal/mol)

conformer	shape	ΔE (kcal/mol)
1	C1-S2-C5-C6 -127°; C6-C7-C8-N9 -147°; C8-N9-O10-H26 173°; C7-C8-O11-C12 -168°; C8-O11-C12-F13 -66°	0.00
2	C1-S2-C5-C6 127°; C6-C7-C8-N9 -32°; C8-N9-O10-H26 -179°; C7-C8-O11-C12 170°; C8-O11-C12-F13 -176°	0.01
3	C1-S2-C5-C6 -127°; C6-C7-C8-N9 -32°; C8-N9-O10-H26 -178°; C7-C8-O11-C12 169°; C8-O11-C12-F13 -57°	0.04
4	C1-S2-C5-C6 128°; C6-C7-C8-N9 -151°; C8-N9-O10-H26 175°; C7-C8-O11-C12 -175°; C8-O11-C12-F13 60°	0.09
5	C1-S2-C5-C6 -127°; C6-C7-C8-N9 151°; C8-N9-O10-H26 -176°; C7-C8-O11-C12 -92°; C8-O11-C12-F13 -65°	1.04